# Conformers of CO/C(C[Si](C)(C)C)=N\C[S@](C)=O (calculated, gas phase, atoms numbered as in the SMILES, hydrogens last, ±0.1 kcal/mol)

conformer: shape | ΔE (kcal/mol)
1: C1-O2-C3-C4 -13°; O2-C3-C4-Si5 -90°; C3-C4-Si5-C6 175°; C3-N9-C10-S11 93°; N9-C10-S11-C12 67° | 0.00
2: C1-O2-C3-C4 45°; O2-C3-C4-Si5 75°; C3-C4-Si5-C6 52°; C3-N9-C10-S11 83°; N9-C10-S11-C12 63° | 0.60
3: C1-O2-C3-C4 -18°; O2-C3-C4-Si5 -90°; C3-C4-Si5-C6 -65°; C3-N9-C10-S11 -84°; N9-C10-S11-C12 -67° | 2.21
4: C1-O2-C3-C4 -1°; O2-C3-C4-Si5 -173°; C3-C4-Si5-C6 177°; C3-N9-C10-S11 -83°; N9-C10-S11-C12 -65° | 2.32